Vibrations, computed (isolated molecules, harmonic)

**COC(=O)c1cccc(C)c1OCc1ncco1, C13H13NO4**

Harmonic vibrations (cm^-1): 23, 36, 60, 66, 93, 125, 131, 136, 159, 170, 200, 229, 267, 314, 320, 338, 360, 427, 434, 477, 512, 553, 591, 624, 630, 684, 736, 768, 778, 783, 812, 828, 833, 877, 895, 929, 933, 937, 994, 1005, 1007, 1033, 1052, 1065, 1114, 1116, 1145, 1165, 1173, 1186, 1198, 1224, 1247, 1252, 1286, 1301, 1316, 1328, 1378, 1408, 1419, 1470, 1480, 1493, 1494, 1496, 1501, 1508, 1516, 1554, 1617, 1635, 1639, 1778, 3043, 3064, 3102, 3109, 3146, 3148, 3171, 3174, 3178, 3201, 3225, 3275, 3305
Zero-point energy: 6.621 eV
Entropy at 298.15 K (vibrations below 60 cm^-1 counted as 60): 543.1 J/(mol K)
Rotational constants (GHz): 0.746, 0.300, 0.242

**C#CCC(=O)/C=C\c1ccc(Cl)cc1, C12H9ClO**

Harmonic vibrations (cm^-1): 9, 23, 47, 91, 111, 126, 197, 251, 260, 318, 321, 374, 390, 419, 470, 496, 521, 626, 639, 648, 658, 661, 711, 757, 783, 797, 843, 868, 907, 949, 971, 987, 1014, 1020, 1035, 1120, 1128, 1144, 1203, 1209, 1238, 1286, 1306, 1325, 1364, 1435, 1461, 1486, 1530, 1602, 1636, 1649, 1745, 2178, 3041, 3121, 3132, 3174, 3180, 3210, 3215, 3251, 3463
Zero-point energy: 4.658 eV
Entropy at 298.15 K (vibrations below 60 cm^-1 counted as 60): 481.7 J/(mol K)
Rotational constants (GHz): 2.156, 0.217, 0.202

**Nc1ccc2cc(C(=O)OC(=O)NC3CCCC3)nc(N)c2c1, C16H18N4O3**

Harmonic vibrations (cm^-1): 13, 22, 37, 42, 52, 61, 70, 105, 117, 149, 169, 181, 219, 223, 241, 283, 305, 341, 358, 363, 372, 396, 414, 438, 466, 508, 528, 536, 539, 571, 576, 590, 603, 623, 624, 647, 701, 714, 740, 772, 779, 788, 795, 809, 831, 833, 860, 873, 900, 906, 914, 926, 944, 962, 977, 980, 988, 1008, 1059, 1064, 1116, 1126, 1133, 1158, 1165, 1184, 1204, 1210, 1218, 1240, 1251, 1267, 1282, 1298, 1307, 1327, 1330, 1332, 1347, 1359, 1380, 1412, 1432, 1456, 1473, 1482, 1492, 1502, 1503, 1527, 1556, 1563, 1613, 1638, 1658, 1662, 1681, 1780, 1831, 3035, 3037, 3053, 3058, 3070, 3098, 3110, 3120, 3126, 3175, 3181, 3195, 3223, 3546, 3566, 3573, 3678, 3679
Zero-point energy: 9.046 eV
Entropy at 298.15 K (vibrations below 60 cm^-1 counted as 60): 628.0 J/(mol K)
Rotational constants (GHz): 0.865, 0.089, 0.082

**CCOC#C[C@]1(C(F)F)c2nonc2C[C@]1(CN)C(N)=O, C12H14F2N4O3**

Harmonic vibrations (cm^-1): 8, 30, 41, 46, 71, 81, 98, 106, 125, 150, 172, 181, 200, 240, 254, 293, 300, 315, 331, 336, 358, 363, 371, 398, 399, 417, 422, 468, 500, 529, 564, 593, 607, 612, 633, 662, 740, 758, 768, 800, 814, 825, 850, 870, 891, 926, 955, 981, 1032, 1040, 1062, 1064, 1080, 1093, 1109, 1118, 1122, 1156, 1183, 1196, 1202, 1228, 1264, 1303, 1312, 1340, 1345, 1379, 1386, 1405, 1413, 1427, 1435, 1452, 1481, 1494, 1506, 1518, 1519, 1550, 1638, 1644, 1656, 1757, 2356, 3013, 3049, 3068, 3073, 3095, 3128, 3132, 3133, 3153, 3161, 3507, 3584, 3591, 3711
Zero-point energy: 7.260 eV
Entropy at 298.15 K (vibrations below 60 cm^-1 counted as 60): 615.7 J/(mol K)
Rotational constants (GHz): 0.375, 0.279, 0.241

**C=C(Cl)N1CC[C@H]2[C@H](COc3ncc[nH]3)CCSC[C@]21C(C)(C)C, C18H28ClN3OS**

Harmonic vibrations (cm^-1): 25, 28, 47, 56, 56, 76, 94, 105, 124, 127, 171, 180, 190, 201, 216, 228, 250, 273, 280, 291, 301, 320, 332, 339, 349, 363, 385, 400, 420, 435, 445, 454, 468, 483, 517, 525, 552, 596, 619, 628, 633, 668, 694, 701, 706, 719, 739, 744, 775, 817, 826, 848, 857, 859, 881, 907, 921, 939, 949, 952, 956, 964, 969, 974, 994, 1012, 1031, 1036, 1053, 1058, 1068, 1080, 1087, 1090, 1112, 1134, 1142, 1161, 1174, 1190, 1207, 1217, 1230, 1234, 1249, 1257, 1260, 1274, 1282, 1285, 1298, 1304, 1307, 1316, 1323, 1353, 1358, 1383, 1392, 1399, 1404, 1406, 1418, 1425, 1437, 1445, 1472, 1484, 1489, 1489, 1496, 1500, 1505, 1514, 1516, 1519, 1523, 1527, 1531, 1558, 1616, 1687, 2987, 3019, 3029, 3031, 3036, 3040, 3049, 3073, 3076, 3081, 3093, 3097, 3098, 3100, 3103, 3106, 3112, 3120, 3133, 3142, 3144, 3149, 3154, 3170, 3265, 3270, 3292, 3685
Zero-point energy: 12.145 eV
Entropy at 298.15 K (vibrations below 60 cm^-1 counted as 60): 674.3 J/(mol K)
Rotational constants (GHz): 0.319, 0.164, 0.135

**C=C(Cl)N1CC[C@H]2[C@H](COc3ncc[nH]3)CCSC[C@@]21C(C)(C)C, C18H28ClN3OS**

Harmonic vibrations (cm^-1): 21, 29, 38, 52, 57, 70, 91, 118, 135, 156, 172, 182, 203, 210, 228, 245, 257, 269, 278, 289, 304, 318, 325, 356, 359, 371, 398, 408, 413, 443, 451, 471, 482, 488, 523, 539, 566, 599, 603, 633, 635, 639, 669, 695, 696, 705, 729, 744, 754, 782, 818, 839, 858, 875, 904, 907, 917, 923, 947, 954, 957, 966, 973, 991, 998, 1030, 1037, 1055, 1058, 1064, 1075, 1080, 1085, 1100, 1106, 1134, 1142, 1153, 1165, 1183, 1194, 1210, 1231, 1240, 1247, 1249, 1258, 1266, 1272, 1293, 1297, 1306, 1324, 1335, 1346, 1357, 1379, 1385, 1387, 1393, 1395, 1402, 1419, 1426, 1430, 1434, 1460, 1472, 1486, 1490, 1493, 1495, 1502, 1510, 1519, 1522, 1524, 1536, 1546, 1558, 1616, 1690, 3010, 3013, 3030, 3031, 3034, 3037, 3045, 3065, 3069, 3071, 3078, 3083, 3095, 3097, 3099, 3110, 3126, 3128, 3139, 3141, 3152, 3153, 3161, 3176, 3265, 3277, 3293, 3686
Zero-point energy: 12.153 eV
Entropy at 298.15 K (vibrations below 60 cm^-1 counted as 60): 669.4 J/(mol K)
Rotational constants (GHz): 0.386, 0.138, 0.126